Computed bond lengths and angles (isolated molecules, atoms numbered as in the SMILES, hydrogens last):

O=C1NC(=O)[C@H](OC(F)(F)F)[C@@H]1[N+](=O)[O-]:

bond: length (Å)
O1=C2: 1.198
C2-N3: 1.379
N3-C4: 1.387
C4=O5: 1.194
C4-C6: 1.531
C6-O7: 1.407
O7-C8: 1.353
C8-F9: 1.337
C8-F10: 1.310
C8-F11: 1.332
C6-C12: 1.531
C12-N13: 1.500
N13=O14: 1.214
N13-O15: 1.220
C12-C2: 1.534

angle: value (degrees)
O1-C2-N3: 126.9
O1-C2-C12: 126.2
N3-C2-C12: 106.9
C2-N3-C4: 114.9
N3-C4-O5: 126.9
N3-C4-C6: 105.7
O5-C4-C6: 127.3
C4-C6-O7: 110.5
C4-C6-C12: 104.2
O7-C6-C12: 114.7
C6-O7-C8: 114.7
O7-C8-F9: 111.6
O7-C8-F10: 108.1
O7-C8-F11: 111.8

O=C1NC(=O)[C@@H]([N+](=O)[O-])[C@@H]1[SiH3]:

bond: length (Å)
O1=C2: 1.202
C2-N3: 1.390
N3-C4: 1.373
C4=O5: 1.199
C4-C6: 1.538
C6-N7: 1.504
N7=O8: 1.216
N7-O9: 1.221
C6-C10: 1.525
C10-Si11: 1.896
C10-C2: 1.512

angle: value (degrees)
O1-C2-N3: 124.9
O1-C2-C10: 127.5
N3-C2-C10: 107.6
C2-N3-C4: 114.9
N3-C4-O5: 127.3
N3-C4-C6: 106.7
O5-C4-C6: 126.1
C4-C6-N7: 106.7
C4-C6-C10: 105.4
N7-C6-C10: 111.9
C6-N7-O8: 117.3
C6-N7-O9: 116.4
O8-N7-O9: 126.3
C6-C10-Si11: 113.6

O=C1NC(=O)[C@H]([N+](=O)[O-])[C@@H]1[SiH3]:

bond: length (Å)
O1=C2: 1.202
C2-N3: 1.390
N3-C4: 1.373
C4=O5: 1.199
C4-C6: 1.537
C6-N7: 1.498
N7=O8: 1.224
N7-O9: 1.214
C6-C10: 1.526
C10-Si11: 1.913
C10-C2: 1.513

angle: value (degrees)
O1-C2-N3: 124.7
O1-C2-C10: 127.4
N3-C2-C10: 107.9
C2-N3-C4: 114.9
N3-C4-O5: 127.3
N3-C4-C6: 106.5
O5-C4-C6: 126.2
C4-C6-N7: 106.9
C4-C6-C10: 105.6
N7-C6-C10: 114.5
C6-N7-O8: 116.0
C6-N7-O9: 117.9
O8-N7-O9: 126.1
C6-C10-Si11: 120.5